## Geometry (calculated, gas phase, Å, at the energy minimum)

### CC[C@@H](C)[C@H]1[C@@H](Cl)[C@@H](Br)C[C@@H]2COCC[C@H]21, C13H22BrClO

Rotational constants (GHz): 0.423, 0.314, 0.237

38
CC[C@@H](C)[C@H]1[C@@H](Cl)[C@@H](Br)C[C@@H]2COCC[C@H]21
H 0.590 2.790 1.548
H 1.565 1.884 -0.490
C -1.459 -2.698 -0.642
Br 1.401 0.284 -3.180
H -0.879 1.712 0.499
H -2.536 -2.524 -0.787
H -0.787 -1.643 -3.106
C 1.155 1.186 0.244
C -0.924 -0.910 1.518
H 2.052 -0.575 -0.697
H 0.114 -1.097 1.784
H -1.832 1.536 -1.548
Cl -0.159 3.065 -1.974
C -1.044 -0.355 0.101
C 2.079 -0.033 0.241
H -1.552 -2.679 2.601
C -0.745 1.426 -1.559
H 3.106 0.303 0.376
H 2.587 2.944 2.917
C 2.625 2.330 2.018
H -2.161 -0.813 -2.387
C -1.071 -0.920 -2.341
C 1.224 1.902 1.602
H 3.269 1.479 2.229
H 0.791 1.257 2.373
H -2.118 -0.150 -0.042
H 1.861 -0.728 1.050
H -1.151 -3.501 -1.311
O -1.231 -3.160 0.672
H -1.324 -0.190 2.236
C -0.483 0.442 -2.687
H -2.763 -2.040 1.474
C -0.344 0.999 -0.136
C -1.689 -2.218 1.625
C -0.697 -1.415 -0.948
H 3.096 2.920 1.230
H 0.368 -1.644 -0.910
H -0.933 0.830 -3.597

### CC[C@@H](C)[C@H]1[C@@H](Cl)[C@@H](Br)C[C@H]2COCC[C@H]21, C13H22BrClO

Rotational constants (GHz): 0.400, 0.315, 0.211

38
CC[C@@H](C)[C@H]1[C@@H](Cl)[C@@H](Br)C[C@H]2COCC[C@H]21
H -0.218 -0.283 2.486
Br 4.071 0.123 1.400
H 1.758 1.101 2.982
C -0.310 -0.758 -1.695
C 0.190 -0.535 -0.259
C 1.397 1.010 1.958
C -0.093 0.670 1.957
H -1.336 1.762 -1.089
H 0.054 -1.485 0.278
H -0.461 -3.599 -1.728
C 1.707 -0.298 -0.187
H 1.535 -1.433 -2.593
C -0.639 0.498 0.531
C -1.615 2.785 0.773
H -2.629 2.386 0.924
H -1.937 1.317 2.857
H -1.993 -1.982 -1.051
H 0.145 2.331 -0.341
H -2.101 -1.411 -2.715
H 1.585 1.960 1.458
O -0.983 2.941 2.031
C -0.919 1.705 2.710
H -0.195 0.185 -2.234
C -0.816 1.866 -0.134
C 2.140 -0.104 1.256
H 1.014 -3.192 -0.858
H -2.425 -0.309 -1.384
H 0.097 -1.869 -3.469
C 0.516 -1.799 -2.463
C -1.792 -1.134 -1.707
C 0.543 -3.191 -1.842
Cl 2.240 1.068 -1.225
H 2.229 -1.160 -0.595
H -0.484 1.910 3.687
H 1.108 -3.878 -2.470
H 1.957 -1.049 1.768
H -1.698 3.782 0.347
H -1.641 0.069 0.638

### CC[C@@H](C)[C@@H]1C[C@@H](OCO)c2ncnc(C)c21, C13H20N2O2

Rotational constants (GHz): 0.650, 0.366, 0.265

37
CC[C@@H](C)[C@@H]1C[C@@H](OCO)c2ncnc(C)c21
H -0.384 -0.190 1.858
C 0.752 -1.105 -0.968
H -2.927 -2.985 0.690
H -2.182 0.864 0.581
C -0.338 -1.003 -0.119
C 1.775 -0.026 -0.676
H -2.372 1.424 3.042
H -0.135 -3.607 -2.788
H 1.896 0.015 1.437
O 3.654 -1.966 -2.275
C -0.191 0.149 0.839
C -1.424 1.961 3.002
N 0.852 -2.013 -1.935
H -1.747 2.622 -1.071
H 1.488 1.590 0.769
H -1.500 2.819 3.669
H 1.708 0.732 -1.467
H -0.128 2.883 1.548
H -2.398 -1.518 1.551
H -1.039 1.111 -1.636
C -0.980 1.877 -0.862
H -0.011 2.373 -0.947
C -0.186 -2.851 -2.016
H -1.827 3.180 1.285
C -2.586 -1.959 0.574
C 3.786 -0.677 -1.783
H 2.708 -2.126 -2.427
H -0.651 1.307 3.404
C -1.175 1.295 0.534
C 1.303 0.522 0.677
C -1.360 -1.933 -0.282
O 3.110 -0.459 -0.559
H 3.435 0.069 -2.506
N -1.270 -2.862 -1.247
H -3.386 -1.393 0.096
H 4.841 -0.527 -1.572
C -1.112 2.409 1.580

### CC[C@@H](C)[C@@H]1O[C@@H](B(O)O)[C@@](C=O)([C@H](CO)C(=O)O)[C@@H]1C, C13H23BO7

Rotational constants (GHz): 0.419, 0.249, 0.189

44
CC[C@@H](C)[C@@H]1O[C@@H](B(O)O)[C@@](C=O)([C@H](CO)C(=O)O)[C@@H]1C
H 0.576 1.856 2.948
H 0.757 -1.535 -2.938
H 1.066 1.335 -0.266
H -1.393 0.443 -4.242
H 0.525 3.638 -2.156
C -1.131 0.925 -1.670
C 2.225 0.966 4.011
H 2.764 -0.281 -1.074
H 1.420 -0.990 2.262
H -0.837 -1.584 3.108
C 0.726 -0.481 -2.610
H -2.482 -2.346 0.633
H 2.985 0.198 3.864
O 0.192 2.928 -1.590
H -1.535 1.286 -0.721
H 0.159 -2.216 -0.876
O -2.229 -2.661 -2.460
C -2.283 0.426 -2.535
H -1.813 -2.123 -3.141
C -0.538 2.129 -2.385
O -0.753 -1.212 0.672
C -0.025 -0.026 1.021
H 2.048 -1.565 -0.091
O -0.751 2.394 -3.542
C -0.353 -0.658 3.411
C 0.662 -0.208 2.366
C -0.644 -1.471 -0.740
H -0.752 0.790 1.141
C 2.190 -0.487 -0.173
O -2.800 -2.676 -0.214
H 1.957 1.468 1.948
H -2.900 -0.285 -1.993
C 1.347 1.099 2.775
C 0.863 0.270 -0.192
H -1.125 0.103 3.545
H -2.920 1.266 -2.814
B -1.959 -2.265 -1.194
H 1.646 0.696 4.892
O -1.804 -0.237 -3.695
O 1.344 0.367 -3.207
C -0.077 -0.178 -1.357
H 0.123 -0.828 4.375
H 2.736 1.903 4.228
H 2.795 -0.173 0.675

### CC[C@@H](C)[C@@H]1O[C@H](B(O)O)[C@](C=O)([C@@H](CO)C(=O)O)[C@H]1C, C13H23BO7

Rotational constants (GHz): 0.394, 0.252, 0.225

44
CC[C@@H](C)[C@@H]1O[C@H](B(O)O)[C@](C=O)([C@@H](CO)C(=O)O)[C@H]1C
C 0.306 -0.767 0.933
H -2.701 1.310 -1.986
H 0.052 1.813 4.827
C -1.715 1.771 -1.947
C -0.641 0.697 -2.116
C -2.040 -1.329 -1.759
C -2.248 -0.730 0.972
C 1.025 0.140 1.922
H -0.967 0.883 0.397
H 2.056 -1.418 3.012
H 1.166 2.361 3.577
O 0.832 2.201 -0.977
O -2.734 -0.998 -2.688
O 2.570 -1.940 -2.441
H 1.756 2.485 -0.966
H -0.677 0.343 -3.148
C 0.360 -1.508 -1.214
C 0.111 0.537 3.081
C 0.771 1.478 4.081
H -0.229 -0.367 3.597
H -1.604 2.288 -0.998
H -0.035 -2.499 -0.921
H 2.911 -0.863 1.571
H 1.292 1.048 1.372
H -0.780 1.027 2.685
H -2.283 -1.820 0.963
C -0.985 -0.202 0.297
H -2.280 -0.415 2.013
H 0.066 -1.724 1.424
H 2.898 0.131 3.025
O 1.702 0.925 -2.592
H 1.592 0.997 4.609
C 2.300 -0.539 2.410
H -2.226 -2.286 -1.241
B 1.230 -1.751 -2.521
O -1.579 2.773 -2.942
H -1.825 2.386 -3.785
C -0.852 -0.547 -1.229
O 1.183 -1.032 -0.158
C 0.746 1.269 -1.945
H 2.899 -1.704 -1.571
H -3.149 -0.357 0.484
H 1.162 -2.124 -4.417
O 0.564 -1.940 -3.690

### CC[C@@H](C)N(CC(F)(F)F)c1cncnn1, C9H13F3N4

Rotational constants (GHz): 0.708, 0.428, 0.331

29
CC[C@@H](C)N(CC(F)(F)F)c1cncnn1
H -1.746 -0.604 2.197
H -1.096 0.579 -3.336
C -1.744 2.622 2.122
H 2.243 1.611 0.068
C 0.357 -1.620 0.964
H 2.895 0.037 0.551
F -0.264 -2.943 -0.900
C 0.567 0.670 -1.962
C 2.455 0.600 -0.272
F -1.837 -2.334 0.437
H 0.134 -1.559 2.028
H -0.608 -0.995 -2.708
C -0.550 -2.686 0.379
C -0.736 0.056 -2.451
H 1.441 -1.069 -1.141
C -1.455 0.402 1.930
H -2.242 3.457 2.591
H 0.423 1.715 -1.704
N -0.861 2.916 1.188
N 0.228 -0.341 0.318
H 3.190 0.648 -1.076
H -1.513 0.119 -1.690
C -0.462 0.663 0.951
N -2.087 1.385 2.527
F -0.410 -3.828 1.061
N -0.197 1.920 0.596
C 1.185 -0.071 -0.778
H 1.379 -1.987 0.868
H 1.312 0.635 -2.760